**Computed enthalpies of homolysis of CC1SC(C#N)CC1Cc1ccc2scnc2c1[N+](=O)[O-] (isolated molecules, 298.15 K, some bonds left out, ±3 kJ/mol)**

bond: radicals formed; enthalpy of homolysis (kJ/mol)
C-C: CC1[CH]CC(C#N)S1 + [CH2]c1ccc2scnc2c1[N+](=O)[O-]; 331
C-C: [CH3] + N#CC1CC(Cc2ccc3scnc3c2[N+](=O)[O-])[CH]S1; 346
C-H: CC1S[C](C#N)CC1Cc1ccc2scnc2c1[N+](=O)[O-] + [H]; 346
C-H: CC1SC(C#N)CC1[CH]c1ccc2scnc2c1[N+](=O)[O-] + [H]; 380
C-H: C[C]1SC(C#N)CC1Cc1ccc2scnc2c1[N+](=O)[O-] + [H]; 385
C-H: CC1SC(C#N)C[C]1Cc1ccc2scnc2c1[N+](=O)[O-] + [H]; 406
C-H: CC1SC(C#N)[CH]C1Cc1ccc2scnc2c1[N+](=O)[O-] + [H]; 418
C-H: [CH2]C1SC(C#N)CC1Cc1ccc2scnc2c1[N+](=O)[O-] + [H]; 423
C-C: [CH2]C1CC(C#N)SC1C + O=[N+]([O-])c1[c]ccc2scnc12; 449
C-C: CC1S[CH]CC1Cc1ccc2scnc2c1[N+](=O)[O-] + [C]#N; 459
C-H: CC1SC(C#N)CC1Cc1ccc2s[c]nc2c1[N+](=O)[O-] + [H]; 465
C-H: CC1SC(C#N)CC1Cc1[c]cc2scnc2c1[N+](=O)[O-] + [H]; 477
C-H: CC1SC(C#N)CC1Cc1c[c]c2scnc2c1[N+](=O)[O-] + [H]; 477